Bonds broken and formed, computed (isolated molecules, 298.15 K, bond dissociation enthalpies in kcal/mol, ±0.4 kcal/mol)

NC(CO)CCl + [H][H] (hydrogen) → CC(N)CO + Cl (hydrogen chloride): ΔH -15.3 kcal/mol
  broken: C-Cl in NC(CO)CCl 85.4, H-H in [H][H] (hydrogen) 104.1
  formed: C-H in CC(N)CO 101.8, Cl-H in Cl (hydrogen chloride) 103.0

NCC(Cl)CO + O (water) → OCC(O)Cl + CN (methylamine): ΔH 10.7 kcal/mol
  broken: C-C in NCC(Cl)CO 83.8, O-H in O (water) 118.6
  formed: C-O in OCC(O)Cl 99.0, C-H in CN (methylamine) 92.7

NCCC([SiH3])CO + [H][H] (hydrogen) → OCC[SiH3] + CCN (ethylamine): ΔH -8.6 kcal/mol
  broken: C-C in NCCC([SiH3])CO 86.3, H-H in [H][H] (hydrogen) 104.1
  formed: C-H in OCC[SiH3] 97.3, C-H in CCN (ethylamine) 101.7

O=CC(CO)CC(F)F + OO (hydrogen peroxide) → O=CC(CO)CO + OC(F)F: ΔH -63.3 kcal/mol
  broken: C-C in O=CC(CO)CC(F)F 94.5, O-O in OO (hydrogen peroxide) 50.1
  formed: C-O in O=CC(CO)CO 96.0, C-O in OC(F)F 111.9

OCC(CO)B(O)O + ClCl (chlorine) → OCC(Cl)(CO)B(O)O + Cl (hydrogen chloride): ΔH -33.2 kcal/mol
  broken: C-H in OCC(CO)B(O)O 93.3, Cl-Cl in ClCl (chlorine) 57.8
  formed: C-Cl in OCC(Cl)(CO)B(O)O 81.3, H-Cl in Cl (hydrogen chloride) 103.0